# Heats of reaction (computed, gas phase, 298.15 K, ±0.7 kcal/mol)

reaction: reaction enthalpy (kcal/mol) | Gibbs energy of reaction (kcal/mol)
CC(C)(C)C(N)C(=O)OCC#N + C -> CC#N + COC(=O)C(N)C(C)(C)C: -2.4 | -4.0
CC(C)(C)C(N)C(=O)OCC(=O)O + CN -> CNC(=O)COC(=O)C(N)C(C)(C)C + O: -7.8 | -7.0
CC(C)(C)C(N)C(=O)OCCO + C -> CC(=O)OCCO + CC(C)(C)CN: 4.0 | 0.8
CC(C)(C)C(N)C(=O)OCCc1ccccc1 + C -> CC(C)C + CC(N)C(=O)OCCc1ccccc1: 4.7 | 1.4
CC(C)(C)C(N)C(=O)OCCl + O -> CC(C)(C)C(N)C(=O)O + OCCl: 1.3 | -0.4
CC(C)(C)C(N)C(=O)OCF + ClCl -> CC(C)(CCl)C(N)C(=O)OCF + Cl: -29.4 | -28.6
CC(C)(C)C(N)C(=O)OCS + ClCl -> CC(C)(CCl)C(N)C(=O)OCS + Cl: -29.7 | -28.8
CC(C)(C)C(N)C(=O)OCS(C)(=O)=O + O -> CC(C)(C)C(N)C(=O)O + CS(=O)(=O)CO: -0.2 | -2.1
CC(C)(C)C(N)C(=O)OC[N+](=O)[O-] + 3 [H][H] -> CC(C)(C)C(N)C(=O)OCN + 2 O: -111.9 | -108.5
CC(C)(C)C(N)C(=O)OCc1ccccc1 + ClCl -> CC(C)(CCl)C(N)C(=O)OCc1ccccc1 + Cl: -29.6 | -28.8
CC(C)(C)COC(=O)C(N)Br + ClCl -> CC(C)(C)COC(=O)C(N)(Cl)Br + Cl: -23.6 | -23.1
CC(C)(C)COC(=O)C(N)C#N + ClCl -> CC(C)(C)COC(=O)C(N)(Cl)C#N + Cl: -27.8 | -26.9